## Computed conformers of OCCc1ccc(-c2ccncc2)cc1 (isolated molecules, atoms numbered as in the SMILES, hydrogens last, ±0.1 kcal/mol)

conformer,shape,energy above the lowest (kcal/mol)
1,H16-O1-C2-C3 60°; O1-C2-C3-C4 -63°; C2-C3-C4-C5 95°; C6-C7-C8-C9 37°,0.00
2,H16-O1-C2-C3 -180°; O1-C2-C3-C4 -180°; C2-C3-C4-C5 81°; C6-C7-C8-C9 143°,1.06
3,H16-O1-C2-C3 -65°; O1-C2-C3-C4 -177°; C2-C3-C4-C5 87°; C6-C7-C8-C9 -143°,1.20
4,H16-O1-C2-C3 172°; O1-C2-C3-C4 -68°; C2-C3-C4-C5 -97°; C6-C7-C8-C9 -145°,1.22
5,H16-O1-C2-C3 66°; O1-C2-C3-C4 177°; C2-C3-C4-C5 97°; C6-C7-C8-C9 37°,1.23